# Conformers of C[C@@H](CC(F)F)[C@]1(/C=N\c2nnno2)CSCO1, computed (isolated molecules, atoms numbered as in the SMILES, hydrogens last, ±0.1 kcal/mol)

conformer	shape	energy above the lowest (kcal/mol)
1	C1-C2-C3-C4 -87°; C2-C3-C4-F5 -178°; C1-C2-C7-C8 57°; C2-C7-C8-N9 85°; C8-N9-C10-N11 -79°	0.00
2	C1-C2-C3-C4 -69°; C2-C3-C4-F5 -178°; C1-C2-C7-C8 -65°; C2-C7-C8-N9 109°; C8-N9-C10-N11 99°	0.92
3	C1-C2-C3-C4 -143°; C2-C3-C4-F5 -179°; C1-C2-C7-C8 69°; C2-C7-C8-N9 89°; C8-N9-C10-N11 110°	0.99
4	C1-C2-C3-C4 -118°; C2-C3-C4-F5 60°; C1-C2-C7-C8 179°; C2-C7-C8-N9 113°; C8-N9-C10-N11 -93°	1.13
5	C1-C2-C3-C4 -74°; C2-C3-C4-F5 -62°; C1-C2-C7-C8 56°; C2-C7-C8-N9 90°; C8-N9-C10-N11 108°	1.64